**Calculated tautomers (gas phase, 298.15 K, machine-learned potential, ±0.4 kcal/mol)**

tautomer A	tautomer B	ΔH (A to B) (kcal/mol)	ΔG (A to B) (kcal/mol)	B at equilibrium (%)
CC(C)CC(O)=NCN	CC(C)CC(=O)NCN	-12.3	-12.8	>99
CC(C)C=C(O)NCN	CC(C)CC(=O)NCN	-26.7	-27.0	>99